## Conformers (computed, gas phase, atoms numbered as in the SMILES, hydrogens last, ±0.004 eV)

### C=C[C@@H]1CCC=C[C@H]1CCl

conformer  shape                                  relative energy (eV)
1          C1-C2-C3-C4 -123°; C7-C8-C9-Cl10 62°   0.000
2          C1-C2-C3-C4 111°; C7-C8-C9-Cl10 -68°   0.051
3          C1-C2-C3-C4 115°; C7-C8-C9-Cl10 -169°  0.052
4          C1-C2-C3-C4 13°; C7-C8-C9-Cl10 -65°    0.080
5          C1-C2-C3-C4 -19°; C7-C8-C9-Cl10 -169°  0.087

### CC(C)(C)[C@@H]1CC[C@H]1CC#N

conformer  shape                                  relative energy (eV)
1          C1-C2-C5-C6 178°; C7-C8-C9-C10 57°     0.000
2          C1-C2-C5-C6 56°; C7-C8-C9-C10 -65°     0.021
3          C1-C2-C5-C6 -173°; C7-C8-C9-C10 -171°  0.044
4          C1-C2-C5-C6 52°; C7-C8-C9-C10 51°      0.056
5          C1-C2-C5-C6 172°; C7-C8-C9-C10 -71°    0.064

### CC(C)[C@@]12CCNC[C@@]1(NC(=O)C1CCC1)CC[C@@H](F)CC2

conformer  shape                                                                                                                                                                                        relative energy (eV)
1          C1-C2-C4-C5 -61°; C8-C9-N10-C11 95°; C9-N10-C11-O12 21°; N10-C11-C13-C14 124°; C2 on C4 axial; C22 on C4 equatorial; N10 on C9 axial; C17 on C9 equatorial                                   0.000
2          C1-C2-C4-C5 65°; C8-C9-N10-C11 90°; C9-N10-C11-O12 22°; N10-C11-C13-C14 174°; C2 on C4 axial; C22 on C4 equatorial; N10 on C9 axial; C17 on C9 equatorial                                    0.021
3          C1-C2-C4-C5 73°; C8-C9-N10-C11 140°; C9-N10-C11-O12 9°; N10-C11-C13-C14 -139°; C2 on C4 axial; C22 on C4 equatorial; N10 on C9 axial; C17 on C9 equatorial; hydrogen bond N10-H···N7 2.05 Å  0.112
4          C1-C2-C4-C5 73°; C8-C9-N10-C11 132°; C9-N10-C11-O12 10°; N10-C11-C13-C14 54°; C2 on C4 axial; C22 on C4 equatorial; N10 on C9 axial; C17 on C9 equatorial; hydrogen bond N10-H···N7 2.06 Å   0.116
5          C1-C2-C4-C5 73°; C8-C9-N10-C11 45°; C9-N10-C11-O12 18°; N10-C11-C13-C14 45°; C2 on C4 axial; C22 on C4 equatorial; N10 on C9 axial; C17 on C9 equatorial                                     0.127